## Calculated vibrations (isolated molecules, harmonic)

### C#Cc1ncc(C(F)(F)NC[C@@H]2NC[C@H]3CCCO[C@H]32)cn1, C15H18F2N4O

Harmonic vibrations (cm^-1): 18, 21, 26, 45, 56, 73, 95, 127, 161, 183, 193, 203, 224, 244, 278, 291, 299, 333, 369, 403, 420, 435, 450, 495, 526, 534, 561, 571, 578, 645, 656, 658, 664, 669, 714, 729, 760, 812, 821, 828, 840, 855, 862, 888, 904, 925, 938, 980, 1000, 1003, 1008, 1017, 1026, 1045, 1061, 1065, 1076, 1113, 1119, 1133, 1139, 1174, 1180, 1206, 1209, 1221, 1235, 1255, 1268, 1272, 1274, 1295, 1299, 1308, 1326, 1336, 1352, 1362, 1367, 1382, 1385, 1397, 1408, 1411, 1414, 1460, 1471, 1494, 1500, 1503, 1512, 1520, 1531, 1591, 1639, 2181, 2990, 3000, 3007, 3037, 3044, 3046, 3058, 3079, 3090, 3094, 3103, 3107, 3112, 3188, 3205, 3464, 3484, 3529
Zero-point energy: 203.8 kcal/mol
Entropy at 298.15 K (vibrations below 60 cm^-1 counted as 60): 600.6 J/(mol K)
Rotational constants (GHz): 0.515, 0.128, 0.112

### NC(=O)[C@@H]1C[C@@H]2CNCC[C@@H]2[C@@H](C(=O)O)C[C@H]1Br, C12H19BrN2O3

Harmonic vibrations (cm^-1): 33, 44, 58, 70, 90, 115, 126, 145, 166, 195, 209, 237, 249, 264, 301, 329, 366, 410, 415, 419, 462, 464, 490, 518, 560, 570, 602, 638, 652, 668, 718, 757, 780, 794, 823, 828, 856, 887, 910, 944, 964, 975, 1000, 1021, 1042, 1060, 1064, 1091, 1099, 1108, 1128, 1141, 1157, 1166, 1174, 1191, 1211, 1216, 1251, 1256, 1275, 1290, 1309, 1318, 1330, 1335, 1356, 1369, 1372, 1380, 1384, 1387, 1394, 1406, 1414, 1423, 1430, 1483, 1491, 1493, 1497, 1504, 1506, 1633, 1771, 1809, 2996, 3016, 3017, 3030, 3032, 3045, 3048, 3052, 3073, 3075, 3080, 3083, 3096, 3097, 3115, 3503, 3587, 3720, 3754
Zero-point energy: 197.6 kcal/mol
Entropy at 298.15 K (vibrations below 60 cm^-1 counted as 60): 564.0 J/(mol K)
Rotational constants (GHz): 0.502, 0.223, 0.169